**Enthalpies of isomers (calculated, isolated molecules, 298.15 K, ±1.1 kJ/mol)**

C7H8O4S:

isomer: enthalpy above the lowest of these (kJ/mol)
- C=C/C=C(/C(=O)C(=O)O)[S@@](C)=O: 1
- C=C/C=C(\C(=O)C(=O)O)[S@@](C)=O: 0

C18H22N2O:

- Cc1ccc(/N=C\[C@@H]2CCCc3occc32)c(N(C)C)c1: 1
- Cc1ccc(/N=C/[C@@H]2CCCc3occc32)c(N(C)C)c1: 0